Tautomeric equilibria, calculated (isolated molecules, 298.15 K, from a machine-learned potential, ±0.02 eV)

| tautomer A | tautomer B | ΔH (A to B) (eV) | ΔG (A to B) (eV) |
| --- | --- | --- | --- |
| CC(C)=C1C=NC=C(S)C1 | CC(C)c1cncc(S)c1 | -1.134 | -1.092 |
| CC(C)=C1C=NCC(=S)C1 | CC(C)c1cncc(S)c1 | -1.255 | -1.231 |
| CC(C)=C1C=NCC(S)=C1 | CC(C)c1cncc(S)c1 | -1.007 | -0.950 |
| CC(C)C1=CN=CC(=S)C1 | CC(C)c1cncc(S)c1 | -1.158 | -1.162 |
| C=C(O)c1cncc(CC)c1 | CCc1cncc(C(C)=O)c1 | -0.526 | -0.541 |
| CCc1cncc(C(=N)O)c1 | CCc1cncc(C(N)=O)c1 | -0.505 | -0.520 |
| CN(C)C1=CN=CC(=O)C1 | CN(C)c1cncc(O)c1 | -0.747 | -0.734 |
| CN(C)C1=CN=CC(=S)C1 | CN(C)c1cncc(S)c1 | -1.011 | -1.031 |
| C=C(O)c1cncc(C(=O)OC)c1 | COC(=O)c1cncc(C(C)=O)c1 | -0.498 | -0.516 |
| COC(=O)C1=CN=CC(=O)C1 | COC(=O)c1cncc(O)c1 | -0.892 | -0.856 |
| C=C(O)Oc1cncc(C(=O)OC)c1 | COC(=O)c1cncc(OC(C)=O)c1 | -1.072 | -1.090 |
| COC(=O)C1=CN=CC(=S)C1 | COC(=O)c1cncc(S)c1 | -1.159 | -1.156 |
| C=C(O)c1cncc(OC)c1 | COc1cncc(C(C)=O)c1 | -0.546 | -0.561 |
| C=C(O)Nc1cncc(OC)c1 | COc1cncc(NC(C)=O)c1 | -1.079 | -1.105 |
| COc1cncc(N=C(C)O)c1 | COc1cncc(NC(C)=O)c1 | -0.491 | -0.519 |
| COC1=CN=CC(=O)C1 | COc1cncc(O)c1 | -0.767 | -0.740 |